Vibrations of Brc1cc(Cc2ccccc2)no1, C10H8BrNO, calculated (isolated molecules, harmonic):

Frequencies (harmonic, cm-1): 19, 28, 44, 140, 166, 231, 306, 332, 361, 389, 410, 483, 576, 627, 634, 670, 707, 725, 789, 804, 839, 860, 905, 930, 941, 971, 989, 1007, 1010, 1019, 1050, 1097, 1102, 1172, 1187, 1200, 1228, 1246, 1322, 1341, 1365, 1458, 1480, 1488, 1492, 1533, 1609, 1635, 1654, 3057, 3110, 3170, 3173, 3187, 3197, 3209, 3286
Zero-point energy: 412 kJ/mol
Entropy at 298.15 K (vibrations below 60 cm^-1 counted as 60): 444.8 J/(mol K)
Rotational constants (GHz): 1.354, 0.245, 0.229